**Reaction thermochemistry, computed (isolated molecules, 298.15 K, machine-learned potential, ±0.7 kcal/mol)**

reaction: reaction enthalpy (kcal/mol); Gibbs energy of reaction (kcal/mol)
NC=CC=CC1CO1 + 1,3-butadiene, C=CC=C = NC1CC=CCC1C=CC1CO1: -31.2; -16.5
NC=CC=CC1CO1 + 1,3-butadiene, C=CC=C = NC=CC1CC=CCC1C1CO1: -35.9; -20.1
NC(=O)C1CCCc2nnoc2OC1 + chlorine, ClCl = NC(=O)C1COc2onnc2CCC1Cl + hydrogen chloride, Cl: -28.1; -27.0
NC(=O)C1CCCc2nnoc2OC1 + water, O = ammonia, N + O=C(O)C1CCCc2nnoc2OC1: 3.1; 3.4
CC(C)OC(=O)CO = CC(C)OC(=O)C=O + hydrogen, [H][H]: 25.9; 17.0
CC(C)OC(=O)CO + water, O = 2-propanol, CC(C)O + O=C(O)CO: 5.1; 3.7
N#Cc1ccc2ccc([N+](=O)[O-])cc2n1 + methane, C = hydrogen cyanide, C#N + Cc1ccc2ccc([N+](=O)[O-])cc2n1: 2.3; 1.3
N#Cc1ccc2ccc([N+](=O)[O-])cc2n1 + nitric acid, O[N+](=O)[O-] = N#Cc1ccc2cc([N+](=O)[O-])c([N+](=O)[O-])cc2n1 + water, O: -18.0; -16.5